**Proton affinities (computed, gas phase, 298.15 K, machine-learned potential, ±0.5 kcal/mol)**

COCC(O)CCN

ion formed: atom; proton affinity (kcal/mol)
COCC(O)CC[NH3+]: N; 233.0

NCCF

[NH3+]CCF: N; 213.2

COC(=O)c1cc(F)no1

COC(=O)c1cc(F)[nH+]o1: N; 193.6
COC(=[OH+])c1cc(F)no1: O; 189.1
C[OH+]C(=O)c1cc(F)no1: O; 169.1

OB(O)OCOc1ccccc1

OB(O)OC[OH+]c1ccccc1: O; 191.6
OB(O)[OH+]COc1ccccc1: O; 190.9
OB([OH2+])OCOc1ccccc1: O; 186.8

CS(=O)(=O)NCF

CS(=O)(=[OH+])NCF: O; 186.4

C#CC(N)C(=O)OCCC

C#CC([NH3+])C(=O)OCCC: N; 217.2
C#CC(N)C(=[OH+])OCCC: O; 209.7

CC1CC1C=CS

CC1CC1C=C[SH2+]: S; 192.2

COC(=O)CC(N)=O

COC(=O)CC(N)=[OH+]: O; 214.6

C=CC(OC)SC=COC(F)(F)F

C=CC([OH+]C)SC=COC(F)(F)F: O; 198.5
C=CC(OC)[SH+]C=COC(F)(F)F: S; 197.8

C=CC(O)S(C)=O

C=CC(O)S(C)=[OH+]: O; 210.1

NC(=O)C1CCCC(Cc2ccccc2)C1

NC(=[OH+])C1CCCC(Cc2ccccc2)C1: O; 215.7